## Geometry, computed (isolated molecules, Å, at the energy minimum)

52
C15H28N2O6S
H -0.4623 -1.6333 -4.3100
H -0.2418 0.7740 -3.2717
C 0.7757 -2.0712 0.3787
H -1.5824 3.0734 2.9008
N 1.0259 0.4094 2.5986
C 0.2373 -0.6412 -1.7278
H -1.0351 1.8312 4.9206
H 3.5477 0.5873 0.0128
H 1.8603 -2.2109 -4.0089
O 0.7777 -3.0772 -0.2932
H -0.8284 1.2677 -1.6788
O 1.4344 -1.0759 -2.3754
C 0.3601 2.3458 1.0770
N 1.4881 0.3088 0.1842
H -1.5012 -0.2586 -0.1363
H 1.4137 3.5230 2.5539
C -0.2512 -2.2777 -3.4571
H 0.9966 -1.1696 2.0653
C 0.4430 -0.6529 -0.1761
C -0.8479 -1.6647 -2.1924
H -0.6601 2.0061 0.9149
C -0.5747 3.1706 3.3152
O 1.0105 -2.1016 1.6763
H 1.5032 -3.1373 -2.5256
H 3.1157 -0.7941 1.0430
H -0.9888 -2.4250 -1.4264
H 0.1443 4.3793 1.7109
O -2.8752 -0.3111 -1.2548
H -3.1620 -3.0268 -3.4504
H -0.5908 4.0448 3.9690
H 0.9006 1.3494 -2.0417
C -3.4773 -2.4473 -2.5875
O -2.5551 -0.2996 -3.7145
C 1.2941 1.1714 1.3506
C 0.3944 3.4197 2.1656
H -0.2974 -0.2073 4.0494
H 0.6825 2.0671 4.6769
H -0.6294 -3.2779 -3.6591
H -1.0480 0.5543 2.6666
H -4.4935 -2.0855 -2.7270
H 2.9449 -0.8924 -0.7183
C 1.2297 -2.2706 -3.1245
C -0.0103 0.7836 -2.2090
C -0.2683 1.9347 4.1493
H -3.3983 -3.0192 -1.6676
C -0.2117 0.6325 3.3574
S -2.4780 -0.9975 -2.4659
H 2.2814 1.6196 1.4841
H 1.8077 0.5235 3.2298
O -0.7477 -0.2851 0.4772
H 0.7025 2.7698 0.1327
C 2.8451 -0.2355 0.1391
SMILES: CN([C@H]1CCCCCN1)[C@](O)(C(=O)O)[C@@]1(C)OCC[C@@H]1S(C)(=O)=O

19
C5H11FN2
F -0.2238 1.0273 2.5538
H 1.8690 1.6982 0.1375
C 1.2929 -0.3629 0.2766
H -1.4837 1.2132 -0.3183
H 2.1302 -0.6858 -0.3394
N -1.5225 -1.2427 -2.0106
C -0.4555 -1.4081 -1.0531
H -0.1321 2.4829 1.1930
C 0.0506 1.4124 1.2396
H 1.1296 -1.1130 1.0657
H -2.3482 -0.8608 -1.5711
H -0.8398 -2.0268 -0.2284
C 1.4764 1.0152 0.8897
H -1.2366 -0.5949 -2.7330
C -0.8291 0.5927 0.2909
H -1.4533 -0.0661 0.9116
H 2.1152 1.0416 1.7687
H 0.3580 -1.9567 -1.5279
N 0.1029 -0.1657 -0.5454
SMILES: NCN1CC[C@H](F)C1

31
C11H13N5O2
N -2.7854 3.7244 2.1552
C 1.3693 0.8980 -3.1607
C 1.3511 -1.2870 -4.1754
O 0.5022 -2.8567 -0.3572
H 1.3899 -1.9095 -5.0578
H 1.8242 -0.1529 0.5379
C 1.2172 -1.8698 -2.9229
C -0.8042 -0.3360 2.2802
C 1.2124 -1.6131 1.9447
N -0.7822 1.9035 2.4260
C 1.1789 -1.0721 -1.7804
H 1.4099 1.9738 -3.2517
H -2.5392 4.0894 3.0659
H -3.8471 2.0688 1.7470
H 1.7786 -1.0331 2.6656
N 1.5137 -1.1028 0.6257
C 1.2476 0.3155 -1.9042
H -0.7310 -2.2722 1.8105
H 1.1703 0.9555 -1.0347
H -1.9491 3.8097 1.5843
C 1.0268 -1.7568 -0.4621
H 1.1384 -2.9412 -2.8074
N -3.0751 2.3497 2.3272
O 0.0076 0.7212 2.4143
C -2.1041 0.0538 2.1977
C -2.0156 1.4690 2.3047
H 1.5281 0.5516 -5.2714
H 1.5141 -2.6539 1.9978
N -0.1956 -1.5644 2.2894
H -2.9806 -0.5598 2.1075
C 1.4289 0.0976 -4.2957
SMILES: NNc1cc(NCNC(=O)c2ccccc2)on1